**Calculated conformers (isolated molecules, atoms numbered as in the SMILES, hydrogens last, ±0.1 kcal/mol)**

CC(C)(C)[C@]12CCOCC[C@H]1[C@H]1CCC[C@@H]1CC2:

{"conformer": "1", "shape": "C1-C2-C5-C6 45°; C2 on C5 axial; C6 on C5 equatorial; C10 on C11 axial; C13 on C12 equatorial; C15 on C16 equatorial", "relative_energy_kcal_per_mol": 0.00}
{"conformer": "2", "shape": "C1-C2-C5-C6 -147°; C2 on C5 axial; C6 on C5 equatorial; C10 on C11 axial; C13 on C12 equatorial; C15 on C16 equatorial", "relative_energy_kcal_per_mol": 1.38}
{"conformer": "3", "shape": "C1-C2-C5-C6 -65°", "relative_energy_kcal_per_mol": 1.93}
{"conformer": "4", "shape": "C1-C2-C5-C6 -48°", "relative_energy_kcal_per_mol": 1.96}
{"conformer": "5", "shape": "C1-C2-C5-C6 166°; C2 on C5 axial; C6 on C5 equatorial; C10 on C11 axial; C13 on C12 equatorial; C15 on C16 equatorial", "relative_energy_kcal_per_mol": 3.01}

CC(C)(C)[C@]12CCOCC[C@@H]1[C@H]1CCC[C@H]1CC2:

{"conformer": "1", "shape": "C1-C2-C5-C6 -71°", "relative_energy_kcal_per_mol": 0.00}
{"conformer": "2", "shape": "C1-C2-C5-C6 35°; C2 on C5 axial; C6 on C5 equatorial; C10 on C11 equatorial; C13 on C12 equatorial; C15 on C16 axial", "relative_energy_kcal_per_mol": 0.62}
{"conformer": "3", "shape": "C1-C2-C5-C6 35°; C2 on C5 axial; C6 on C5 equatorial; C10 on C11 equatorial; C13 on C12 equatorial; C15 on C16 axial", "relative_energy_kcal_per_mol": 0.62}
{"conformer": "4", "shape": "C1-C2-C5-C6 -165°", "relative_energy_kcal_per_mol": 1.56}
{"conformer": "5", "shape": "C1-C2-C5-C6 -46°", "relative_energy_kcal_per_mol": 2.34}

CC(C)(C)[C@]12CCSC[C@@H]1CC[C@H]2F:

{"conformer": "1", "shape": "C1-C2-C5-C6 160°; C2 on C5 axial; C13 on C5 equatorial; C11 on C10 equatorial", "relative_energy_kcal_per_mol": 0.00}
{"conformer": "2", "shape": "C1-C2-C5-C6 175°", "relative_energy_kcal_per_mol": 0.46}

CC(C)(C)[C@]12CCSC[C@@H]1CC[C@@H]2F:

{"conformer": "1", "shape": "C1-C2-C5-C6 84°; C2 on C5 axial; C13 on C5 equatorial; C11 on C10 equatorial", "relative_energy_kcal_per_mol": 0.00}
{"conformer": "2", "shape": "C1-C2-C5-C6 -77°; C2 on C5 axial; C13 on C5 equatorial; C11 on C10 equatorial", "relative_energy_kcal_per_mol": 3.06}
{"conformer": "3", "shape": "C1-C2-C5-C6 -46°", "relative_energy_kcal_per_mol": 3.23}

CC(C)(C)[C@]12CNCN[C@@H]1CCN[C@H]2Sc1cc[nH]n1:

{"conformer": "1", "shape": "C1-C2-C5-C6 -168°; N13-C14-S15-C16 -78°; C14-S15-C16-C17 -167°", "relative_energy_kcal_per_mol": 0.00}
{"conformer": "2", "shape": "C1-C2-C5-C6 47°; N13-C14-S15-C16 -81°; C14-S15-C16-C17 -167°", "relative_energy_kcal_per_mol": 0.72}
{"conformer": "3", "shape": "C1-C2-C5-C6 -46°; N13-C14-S15-C16 -149°; C14-S15-C16-C17 76°", "relative_energy_kcal_per_mol": 2.04}
{"conformer": "4", "shape": "C1-C2-C5-C6 47°; N13-C14-S15-C16 -81°; C14-S15-C16-C17 -162°", "relative_energy_kcal_per_mol": 2.09}
{"conformer": "5", "shape": "C1-C2-C5-C6 -166°; N13-C14-S15-C16 59°; C14-S15-C16-C17 -46°", "relative_energy_kcal_per_mol": 2.58}

CC(C)(C)[C@]12CNCN[C@@H]1CCN[C@@H]2Sc1cc[nH]n1:

{"conformer": "1", "shape": "C1-C2-C5-C6 77°; N13-C14-S15-C16 81°; C14-S15-C16-C17 131°; hydrogen bond N13-H···N20 2.29 Å", "relative_energy_kcal_per_mol": 0.00}
{"conformer": "2", "shape": "C1-C2-C5-C6 77°; N13-C14-S15-C16 79°; C14-S15-C16-C17 161°", "relative_energy_kcal_per_mol": 1.59}
{"conformer": "3", "shape": "C1-C2-C5-C6 -159°; N13-C14-S15-C16 77°; C14-S15-C16-C17 169°", "relative_energy_kcal_per_mol": 1.61}
{"conformer": "4", "shape": "C1-C2-C5-C6 -158°; N13-C14-S15-C16 131°; C14-S15-C16-C17 -81°", "relative_energy_kcal_per_mol": 1.79}
{"conformer": "5", "shape": "C1-C2-C5-C6 -161°; N13-C14-S15-C16 69°; C14-S15-C16-C17 109°; hydrogen bond N13-H···N20 2.25 Å", "relative_energy_kcal_per_mol": 3.34}